## Electron affinities of radicals (calculated, gas phase, 298.15 K, ±0.6 kcal/mol)

radical: anion; electron affinity (kcal/mol)
Nc1ccc(C2NC(=O)[C]2c2cccs2)cc1: Nc1ccc(C2NC(=O)[C-]2c2cccs2)cc1; 43.5
[NH]c1ccc(C2NC(=O)C2c2cccs2)cc1: [NH-]c1ccc(C2NC(=O)C2c2cccs2)cc1; 47.5
[S]C1CCC(C2CC2)C1: [S-]C1CCC(C2CC2)C1; 49.6
[CH2]C(=O)OC(Cc1ccccc1)B(O)O: [CH2-]C(=O)OC(Cc1ccccc1)B(O)O; 54.8
Nc1ccc(C2[N]C(=O)C2c2cccs2)cc1: Nc1ccc(C2[N-]C(=O)C2c2cccs2)cc1; 73.0
[C]#Cn1cnc(CC)n1: [C-]#Cn1cnc(CC)n1; 79.9
CC(=O)OC(Cc1ccccc1)B([O])O: CC(=O)OC(Cc1ccccc1)B([O-])O; 80.2